Geometry of OCNC(=S)NCc1ccccc1, C9H12N2OS, calculated (isolated molecules, Å, at the energy minimum)

Rotational constants (GHz): 1.284, 0.383, 0.350

25
OCNC(=S)NCc1ccccc1
H -3.878 -1.245 -1.506
N -1.534 -0.460 -0.740
C 2.970 1.618 -0.274
H 0.127 -2.058 0.829
H 0.170 1.587 1.644
C 2.146 -0.626 0.018
H 1.830 3.156 0.699
H -1.643 -0.156 -2.767
S -3.694 -0.079 0.759
C 3.080 0.255 -0.520
N -1.231 -0.622 1.531
H -2.868 0.709 -1.797
H -0.547 -0.625 -0.848
H 2.230 -1.688 -0.180
C -2.071 -0.403 0.491
H -1.697 -0.668 2.419
C 1.103 -0.153 0.811
C 0.119 -1.133 1.414
H 3.690 2.305 -0.695
C 1.924 2.096 0.511
H 3.884 -0.123 -1.135
C -2.331 -0.230 -1.929
C 0.994 1.215 1.050
H 0.439 -1.395 2.422
O -3.212 -1.277 -2.206